Enthalpies of isomers, calculated (gas phase, 298.15 K, from a machine-learned potential, ±0.011 eV)

C9H9NSi

isomer,relative enthalpy (eV)
N#Cc1cccc(/C=C\[SiH3])c1,0.099
N#Cc1cccc(/C=C/[SiH3])c1,0.000

C16H18N4S

isomer,relative enthalpy (eV)
c1ncc(/N=N/c2ccc3c(c2)[C@@H]2CCC[C@@H]2SCC3)[nH]1,0.058
c1ncc(/N=N/c2ccc3c(c2)[C@@H]2CCC[C@H]2SCC3)[nH]1,0.000